Calculated bond dissociation enthalpies (isolated molecules, 298.15 K, some bonds left out, machine-learned potential, ±2 kJ/mol):

CC(=O)Nc1nc(C#N)c[nH]1

bond	radicals formed	bond dissociation enthalpy (kJ/mol)
C-C	CC(=O)Nc1n[c]c[nH]1 + [C]#N	582
C-N	CC([NH])=O + N#Cc1c[nH][c]n1	512
C-H	CC(=O)Nc1nc(C#N)[c][nH]1 + [H]	511
C-H	[CH2]C(=O)Nc1nc(C#N)c[nH]1 + [H]	410
C-C	[CH3] + N#Cc1c[nH]c(N[C]=O)n1	387
N-H	CC(=O)NC1=NC(C#N)=C[N]1 + [H]	387
C-N	C[C]=O + N#Cc1c[nH]c([NH])n1	352

CC(C)(C)c1cnc(C=O)nc1

bond	radicals formed	bond dissociation enthalpy (kJ/mol)
C-H	CC(C)(C)c1[c]nc(C=O)nc1 + [H]	442
C-H	[CH2]C(C)(C)c1cnc(C=O)nc1 + [H]	429
C-C	C[C](C)C + O=Cc1nc[c]cn1	424
C-C	CC(C)(C)c1cn[c]nc1 + [CH]=O	384
C-H	CC(C)(C)c1cnc([C]=O)nc1 + [H]	383
C-C	[CH3] + C[C](C)c1cnc(C=O)nc1	313

CC(=O)CC=CC(=O)CCO

bond	radicals formed	bond dissociation enthalpy (kJ/mol)
C-H	CC(=O)CC=[C]C(=O)CCO + [H]	462
O-H	CC(=O)CC=CC(=O)CC[O] + [H]	453
C-H	CC(=O)C[C]=CC(=O)CCO + [H]	452
C-C	[CH]=CCC(C)=O + O=[C]CCO	410
C-H	[CH2]C(=O)CC=CC(=O)CCO + [H]	408
C-O	[CH2]CC(=O)C=CCC(C)=O + [OH]	404
C-C	[CH2]C(C)=O + [CH]=CC(=O)CCO	402
C-H	CC(=O)CC=CC(=O)C[CH]O + [H]	402
C-H	CC(=O)CC=CC(=O)[CH]CO + [H]	394
C-C	CC(=O)CC=C[C]=O + [CH2]CO	363
C-C	[CH3] + O=[C]CC=CC(=O)CCO	358
C-C	[CH2]C(=O)C=CCC(C)=O + [CH2]O	351
C-H	CC(=O)[CH]C=CC(=O)CCO + [H]	335
C-C	C[C]=O + [CH2]C=CC(=O)CCO	276

O=C(C=CO)Cc1ccc(F)cc1

bond	radicals formed	bond dissociation enthalpy (kJ/mol)
C-F	O=C(C=CO)Cc1cc[c]cc1 + [F]	529
C-O	[CH]=CC(=O)Cc1ccc(F)cc1 + [OH]	502
C-H	O=C([C]=CO)Cc1ccc(F)cc1 + [H]	487
C-H	O=C(C=CO)Cc1c[c]c(F)cc1 + [H]	482
C-H	O=C(C=CO)Cc1[c]cc(F)cc1 + [H]	473
C-C	O=[C]Cc1ccc(F)cc1 + [CH]=CO	452
C-C	[CH2]C(=O)C=CO + Fc1cc[c]cc1	406
O-H	[O]C=CC(=O)Cc1ccc(F)cc1 + [H]	395
C-H	O=C([CH]c1ccc(F)cc1)C=CO + [H]	345
C-C	O=[C]C=CO + [CH2]c1ccc(F)cc1	317